Proton affinities, computed (isolated molecules, 298.15 K, ±0.5 kcal/mol)

**COC(=O)C(C)CC=O**

ion formed: atom, proton affinity (kcal/mol)
- COC(=[OH+])C(C)CC=O: O, 210.1

**OCC1C=CC=CC=C1**

- [OH2+]CC1C=CC=CC=C1: O, 196.0